# Computed conformers (gas phase, atoms numbered as in the SMILES, hydrogens last, machine-learned potential, ±0.1 kcal/mol)

## C[C@H](C(=O)[C@]12CCCC[C@H]1CCOC2)c1ccoc1N(O)/C=N/O

conformer: shape | relative energy (kcal/mol)
- 1: C1-C2-C3-O4 -57°; C2-C3-C5-C6 -110°; C1-C2-C15-C16 -135°; O18-C19-N20-O21 -86°; C19-N20-O21-H46 -83°; C3 on C5 equatorial; C14 on C5 axial; C11 on C10 equatorial; C3 on C5 axial; C6 on C5 equatorial; C9 on C10 axial; hydrogen bond O21-H···O4 1.90 Å | 0.00
- 2: C1-C2-C3-O4 -51°; C2-C3-C5-C6 -62°; C1-C2-C15-C16 -52°; O18-C19-N20-O21 -62°; C19-N20-O21-H46 -94°; hydrogen bond O21-H···O13 1.76 Å | 2.46
- 3: C1-C2-C3-O4 -38°; C2-C3-C5-C6 -70°; C1-C2-C15-C16 71°; O18-C19-N20-O21 77°; C19-N20-O21-H46 -119°; hydrogen bond O21-H···N23 2.03 Å | 3.33
- 4: C1-C2-C3-O4 -39°; C2-C3-C5-C6 -121°; C1-C2-C15-C16 -94°; O18-C19-N20-O21 117°; C19-N20-O21-H46 97°; hydrogen bond O21-H···O4 1.89 Å | 5.65
- 5: C1-C2-C3-O4 -61°; C2-C3-C5-C6 -59°; C1-C2-C15-C16 71°; O18-C19-N20-O21 -106°; C19-N20-O21-H46 -142°; hydrogen bond O21-H···N23 1.95 Å | 5.67

## C[C@H](C(=O)[C@]12CCCC[C@H]1CCOC2)c1ccoc1N(O)/C=N\O

- 1: C1-C2-C3-O4 -64°; C2-C3-C5-C6 -56°; C1-C2-C15-C16 -132°; O18-C19-N20-O21 -85°; C19-N20-O21-H46 -81°; C3 on C5 axial; C14 on C5 equatorial; C11 on C10 axial; C3 on C5 equatorial; C6 on C5 axial; C9 on C10 equatorial; hydrogen bond O21-H···O4 1.88 Å | 0.00
- 2: C1-C2-C3-O4 135°; C2-C3-C5-C6 -41°; C1-C2-C15-C16 5°; O18-C19-N20-O21 -126°; C19-N20-O21-H46 -98°; C3 on C5 axial; C14 on C5 equatorial; C11 on C10 axial; C3 on C5 equatorial; C6 on C5 axial; C9 on C10 equatorial; hydrogen bond O21-H···O4 1.92 Å | 4.39
- 3: C1-C2-C3-O4 -47°; C2-C3-C5-C6 -122°; C1-C2-C15-C16 -99°; O18-C19-N20-O21 123°; C19-N20-O21-H46 97°; C3 on C5 equatorial; C14 on C5 axial; C11 on C10 equatorial; C3 on C5 axial; C6 on C5 equatorial; C9 on C10 axial; hydrogen bond O21-H···O4 1.88 Å | 6.82
- 4: C1-C2-C3-O4 119°; C2-C3-C5-C6 -37°; C1-C2-C15-C16 18°; O18-C19-N20-O21 -68°; C19-N20-O21-H46 -153°; C3 on C5 axial; C14 on C5 equatorial; C11 on C10 axial; C3 on C5 equatorial; C6 on C5 axial; C9 on C10 equatorial; hydrogen bond O21-H···O24 2.01 Å | 8.80